**Vibrations, computed (gas phase, harmonic)**

**C=C[C@@H]1CCC=C[C@@H]1Br, C8H11Br**

Harmonic vibrations (cm^-1): 68, 89, 139, 183, 230, 280, 339, 398, 429, 477, 550, 624, 679, 738, 751, 854, 896, 940, 953, 984, 987, 999, 1024, 1058, 1078, 1113, 1160, 1174, 1203, 1238, 1268, 1298, 1321, 1326, 1356, 1380, 1395, 1427, 1466, 1481, 1500, 1692, 1694, 2999, 3015, 3044, 3068, 3097, 3114, 3141, 3163, 3164, 3188, 3236
Zero-point energy: 106.5 kcal/mol
Entropy at 298.15 K (vibrations below 60 cm^-1 counted as 60): 399.1 J/(mol K)
Rotational constants (GHz): 1.256, 1.057, 0.671

**C=C[C@@H]1CCC=C[C@H]1C(F)F, C9H12F2**

Harmonic vibrations (cm^-1): 60, 68, 93, 150, 170, 242, 291, 338, 354, 379, 457, 497, 514, 572, 620, 700, 721, 774, 842, 900, 931, 942, 963, 987, 1003, 1026, 1049, 1077, 1082, 1100, 1117, 1147, 1166, 1179, 1234, 1264, 1288, 1320, 1322, 1350, 1353, 1375, 1389, 1392, 1429, 1434, 1469, 1486, 1501, 1692, 1702, 3025, 3035, 3040, 3066, 3071, 3090, 3098, 3140, 3149, 3160, 3186, 3236
Zero-point energy: 121.2 kcal/mol
Entropy at 298.15 K (vibrations below 60 cm^-1 counted as 60): 422.7 J/(mol K)
Rotational constants (GHz): 1.399, 0.902, 0.673

**C=C[C@@H]1CCC=C[C@H]1C(N)=O, C9H13NO**

Harmonic vibrations (cm^-1): 38, 67, 69, 144, 168, 213, 246, 260, 317, 363, 400, 427, 488, 541, 571, 630, 665, 701, 733, 759, 860, 882, 913, 946, 977, 985, 1000, 1007, 1020, 1059, 1088, 1110, 1118, 1160, 1193, 1224, 1251, 1268, 1285, 1316, 1326, 1357, 1378, 1386, 1411, 1424, 1466, 1484, 1499, 1626, 1692, 1702, 1768, 2993, 3019, 3024, 3058, 3068, 3084, 3121, 3146, 3152, 3174, 3237, 3606, 3749
Zero-point energy: 129.2 kcal/mol
Entropy at 298.15 K (vibrations below 60 cm^-1 counted as 60): 434.9 J/(mol K)
Rotational constants (GHz): 1.396, 1.041, 0.695

**C=C[C@@H]1CCC=C[C@H]1P(C)C, C10H17P**

Harmonic vibrations (cm^-1): 50, 65, 84, 138, 157, 189, 214, 231, 244, 263, 285, 297, 348, 387, 439, 506, 589, 652, 690, 710, 725, 758, 808, 824, 840, 873, 895, 924, 933, 933, 964, 966, 984, 998, 1027, 1048, 1075, 1110, 1143, 1166, 1193, 1231, 1262, 1308, 1313, 1316, 1328, 1341, 1345, 1374, 1389, 1431, 1465, 1466, 1469, 1476, 1484, 1484, 1497, 1689, 1694, 3000, 3017, 3021, 3023, 3029, 3043, 3065, 3092, 3109, 3110, 3125, 3131, 3136, 3146, 3151, 3172, 3231
Zero-point energy: 153.9 kcal/mol
Entropy at 298.15 K (vibrations below 60 cm^-1 counted as 60): 462.6 J/(mol K)
Rotational constants (GHz): 1.287, 0.749, 0.573